**Isomers, computed (isolated molecules, 298.15 K, machine-learned potential, ±1.1 kJ/mol)**

**C7H16N4O3S**

| isomer | ΔH relative to the lowest isomer listed (kJ/mol) |
| --- | --- |
| N[C@H]1N[C@H]2CNC[C@H](S(N)(=O)=O)[C@@H]2CO1 | 26 |
| N[C@H]1N[C@H]2CNC[C@@H](S(N)(=O)=O)[C@H]2CO1 | 15 |
| N[C@H]1N[C@@H]2CNC[C@H](S(N)(=O)=O)[C@H]2CO1 | 6 |
| N[C@H]1N[C@H]2CNC[C@@H](S(N)(=O)=O)[C@@H]2CO1 | 0 |

**C15H27N3Si**

| isomer | ΔH relative to the lowest isomer listed (kJ/mol) |
| --- | --- |
| C[C@H]1C[C@@H](C[Si](C)(C)C)[C@H]1CCCc1ccnnn1 | 16 |
| C[C@H]1C[C@H](C[Si](C)(C)C)[C@@H]1CCCc1ccnnn1 | 10 |
| C[C@H]1C[C@H](C[Si](C)(C)C)[C@H]1CCCc1ccnnn1 | 6 |
| C[C@H]1C[C@@H](C[Si](C)(C)C)[C@@H]1CCCc1ccnnn1 | 0 |

**C12H12O2**

| isomer | ΔH relative to the lowest isomer listed (kJ/mol) |
| --- | --- |
| CC#C/C=C/OCOc1ccccc1 | 1 |
| CC#C/C=C\OCOc1ccccc1 | 0 |

**C10H12N4O5S**

| isomer | ΔH relative to the lowest isomer listed (kJ/mol) |
| --- | --- |
| CC[C@H]1C[C@@H](C(=O)Nc2nncs2)[C@@]1(C(=O)O)[N+](=O)[O-] | 5 |
| CC[C@H]1C[C@H](C(=O)Nc2nncs2)[C@]1(C(=O)O)[N+](=O)[O-] | 5 |
| CC[C@H]1C[C@H](C(=O)Nc2nncs2)[C@@]1(C(=O)O)[N+](=O)[O-] | 2 |
| CC[C@H]1C[C@@H](C(=O)Nc2nncs2)[C@]1(C(=O)O)[N+](=O)[O-] | 0 |